Calculated forces (±9 meV/Å), one bond to hydrogen stretched or pressed. Atoms in the order of the SMILES, hydrogens last

molecule	bond	relaxed length (Å)	length (Å)	force on H, away from its neighbour (meV/Å)	energy above the relaxed shape (meV)
CN(C)/C=C/C=C/C=C\C=O	C9–H23	1.083	0.953	6542	369